**Reaction enthalpies from bond strengths, calculated (gas phase, 298.15 K, bond dissociation enthalpies in kJ/mol, ±3 kJ/mol)**

C=CC(OC=Cc1ccc(N)cc1)C(C)(C)C + CCl → CC(OC=Cc1ccc(N)cc1)C(C)(C)C + C=CCl
Broken: C-C in C=CC(OC=Cc1ccc(N)cc1)C(C)(C)C 408.9, C-Cl in CCl 349.7
Formed: C-C in CC(OC=Cc1ccc(N)cc1)C(C)(C)C 363.9, C-Cl in C=CCl 396.0
ΔH = 758.6 - 759.9 = -1.3 kJ/mol